## Geometry, computed (gas phase, Å, at the energy minimum)

13
C4H4BrN3O
H -1.8831 1.4292 -1.6817
N 1.8954 -1.3285 0.7232
H -1.7820 -0.0366 -0.6624
H 1.6880 1.0794 0.3832
N 1.9353 -3.6867 0.9732
H -0.0713 2.5111 -0.3133
Br -2.9084 1.8436 0.5252
C -1.6251 1.0312 -0.7053
C 0.7398 0.6455 0.1011
C -0.2600 1.4445 -0.2949
N 1.8698 -2.5748 0.8371
O -0.2659 -1.5344 -0.0904
C 0.6675 -0.8235 0.2051
SMILES: [N-]=[N+]=NC(=O)/C=C\CBr

13
C4H4FN3O
H 0.9819 -1.2336 1.5135
C 0.7610 -1.1480 -0.6231
F 2.5707 -2.0290 0.5634
C -0.2866 -0.3791 -0.9414
N -1.8807 1.3628 -0.5962
O -0.2645 0.9625 1.0243
H 1.0721 -1.9230 -1.3121
N -2.7277 3.0980 0.7810
C 1.5812 -1.0581 0.6220
H -0.8198 -0.5194 -1.8694
N -2.2909 2.2682 0.1647
H 2.0605 -0.0861 0.7208
C -0.7572 0.6848 -0.0475
SMILES: [N-]=[N+]=NC(=O)/C=C\CF

23
C10H9N3O
C 1.1754 -0.7945 0.3173
C -1.6748 2.5383 0.3691
C 1.3626 -1.9167 -1.8181
O -1.5768 3.5448 1.0304
H 1.7265 -1.9278 -2.8358
C 1.4301 0.4029 1.1881
H 0.4176 -3.8396 -1.9641
H 2.2054 0.0081 -1.3839
H 1.5155 0.0948 2.2335
H 2.3920 0.8557 0.9339
C 0.3779 1.4677 1.1052
N -2.7703 2.2859 -0.5114
C 0.4379 -1.8754 0.7977
H -0.9461 0.5793 -0.2963
H 0.5240 2.3493 1.7201
C 0.1650 -2.9679 -0.0178
C 1.6337 -0.8266 -0.9987
C -0.7189 1.4184 0.3455
N -3.5920 3.2278 -0.5073
C 0.6270 -2.9907 -1.3291
N -4.3801 4.0254 -0.5665
H 0.0740 -1.8596 1.8172
H -0.4056 -3.7994 0.3710
SMILES: [N-]=[N+]=NC(=O)/C=C/Cc1ccccc1

23
C10H9N3O
H 2.6067 -0.1780 -3.6260
H -1.5741 0.7809 -1.7280
H 0.4106 0.8053 -3.0732
C -1.1053 1.6328 1.4194
C 0.2382 -0.2129 -1.1935
C 2.0870 -1.6629 -0.6270
H 2.5499 -2.3599 0.0573
C 0.8523 -1.1075 -0.3156
H 3.6845 -1.7626 -2.0607
H -0.4382 2.4515 -0.3573
C 2.1198 -0.4380 -2.6965
O -1.8200 -0.6139 1.9055
H 0.3500 -1.3680 0.6072
H -0.8968 2.5457 1.9583
H -1.7319 -0.3324 -0.3606
C -0.8671 1.5673 0.1022
C -1.0894 0.4098 -0.8237
C 2.7251 -1.3283 -1.8180
C -1.6567 0.5396 2.2346
C 0.8821 0.1165 -2.3836
N -2.4554 0.1198 4.2619
N -2.8896 -0.6283 4.9779
N -1.9816 1.0236 3.5395
SMILES: [N-]=[N+]=NC(=O)/C=C\Cc1ccccc1